Bonds broken and formed, computed (isolated molecules, 298.15 K, bond dissociation enthalpies in kJ/mol, ±2 kJ/mol)

CS(=O)C1CC1=O + ClCl → O=C1CC1S(=O)CCl + Cl
Broken: C-H in CS(=O)C1CC1=O 429.9, Cl-Cl in ClCl 242.0
Formed: C-Cl in O=C1CC1S(=O)CCl 345.2, H-Cl in Cl 431.1
ΔH = 671.9 - 776.3 = -104.4 kJ/mol